## Torsional energies, computed (gas phase, the rest relaxed at each angle, atoms numbered as in the SMILES, hydrogens last, ±0.4 kJ/mol)

### CC(=O)CS

C1-C2-C4-S5 angle (degrees)  torsional energy (kJ/mol)
0                            9
60                           2
120                          4
180                          2
240                          4
300                          2

### O=CC(=O)S

O1-C2-C3-O4 angle (degrees)  torsional energy (kJ/mol)
0                            16
60                           24
120                          15
180                          0
240                          15
300                          24